**Computed geometry (isolated molecules, Å, at the energy minimum)**

28
C12H12N2O2
H 1.7681 -1.6256 -2.9963
C 1.0045 -4.1489 -2.6102
N 0.9011 -4.9710 -3.4195
C 1.4737 -0.0781 1.3949
C 1.5420 -1.8454 -1.9630
H -0.5461 0.5773 1.7245
H -4.3059 2.4023 0.4089
H 1.5086 -0.5270 2.3862
C -0.8605 2.8152 0.5815
H 1.9759 0.1346 -1.2551
H 2.3796 0.5058 1.2459
N 0.3561 0.8476 1.3574
O 1.3505 2.2693 -0.1046
C -3.3703 2.8657 0.1139
O -2.3759 1.1541 1.4270
C 1.6620 -0.8657 -0.9899
C 0.3838 1.9383 0.5638
H 0.7444 -2.6765 1.7240
C 1.3726 -1.1569 0.3457
C 0.8423 -3.4332 -0.2752
C 1.1299 -3.1322 -1.6060
H -0.8455 3.4074 -0.3306
H -0.7463 3.5217 1.4099
C -2.2162 2.1625 0.7692
H -3.2538 2.8112 -0.9691
H -3.3676 3.9219 0.3833
H 0.5268 -4.4308 -0.0073
C 0.9661 -2.4436 0.6907

Structure: CC(=O)CC(=O)NCc1ccc(C#N)cc1

20
C7H10OS2
H -3.6466 -0.3989 4.2416
C -0.5751 0.2762 0.3059
O 3.0713 0.6970 -1.9659
H 2.6178 -0.5616 -4.5651
C 0.5511 0.4523 -0.5805
S -2.6026 -0.4544 5.0765
H 0.8383 -0.5331 -4.4433
H 0.5658 0.1098 2.0602
H -0.3679 -0.2417 4.2924
H -2.5388 -0.0582 2.1297
H 1.8076 -1.4413 -3.2329
C -1.3648 -0.2325 3.8694
C -0.4333 0.1106 1.6369
H -1.5695 0.2793 -0.1281
C 1.7713 -0.5702 -3.8832
C 0.4477 0.6155 -1.9059
H -0.4944 0.6611 -2.4394
H 1.5500 0.4512 -0.1552
S 1.9101 0.9042 -2.8605
C -1.5381 -0.0654 2.5475

Structure: C[S@](=O)/C=C/C=C/C=C/S

20
C7H10OS2
H 0.7822 -4.4245 -2.3749
H 0.0762 -0.7241 -1.8839
H -1.6367 4.1664 2.7604
C 0.6850 -2.6900 -1.1793
C 0.2694 0.7812 0.2998
C -1.3034 3.1414 2.6197
S 0.0758 -2.6260 -3.8461
H 0.0174 -3.7616 -4.5442
H 0.7347 1.0150 2.3785
H 1.0087 -3.2414 -0.3053
C 0.5638 -3.3682 -2.3348
C 0.4141 -1.2827 -1.0167
S 0.0820 3.1986 1.4719
H -2.0896 2.5377 2.1721
H -0.0634 1.3353 -0.5725
C 0.3865 1.4548 1.4515
C 0.5533 -0.6276 0.1545
H -0.9720 2.7203 3.5674
O -0.4745 3.5660 0.1505
H 0.8905 -1.1705 1.0314

Structure: C[S@](=O)/C=C/C=C/C=C\S